Computed positions (Å), a relaxed molecule. Atoms in the order of the SMILES, hydrogens last

C=C(C)c1ccccn1

Bonds of each atom but hydrogen, with their lengths:
C1: C2 1.338, H10 1.080, H11 1.080
C2: C1 1.338, C3 1.500, C4 1.484
C3: C2 1.500, H12 1.091, H13 1.091, H14 1.087
C4: C2 1.484, C5 1.397, N9 1.343
C5: C4 1.397, C6 1.390, H15 1.079
C6: C5 1.390, C7 1.385, H16 1.080
C7: C6 1.385, C8 1.392, H17 1.080
C8: C7 1.392, N9 1.328, H18 1.083
N9: C4 1.343, C8 1.328

Double bond: C1=C2
Aromatic bonds: C4:C5, C4:N9, C5:C6, C6:C7, C7:C8, C8:N9

Angles: C1–C2–C3 121°, C1–C2–C4 120°, C3–C2–C4 118°, C2–C4–C5 121°, C2–C4–N9 117°, C5–C4–N9 122°, C4–C5–C6 119°, C5–C6–C7 119°, C6–C7–C8 118°, C7–C8–N9 124°, C4–N9–C8 118°

18
C=C(C)c1ccccn1
C -2.095 -0.042 -1.407
C -1.262 0.525 -0.527
C -1.553 1.869 0.073
C -0.017 -0.170 -0.114
C 0.861 0.410 0.805
C 2.016 -0.273 1.169
C 2.263 -1.514 0.607
C 1.333 -2.015 -0.300
N 0.226 -1.374 -0.658
H -3.002 0.462 -1.707
H -1.873 -1.011 -1.829
H -1.643 1.809 1.159
H -0.760 2.585 -0.149
H -2.485 2.263 -0.323
H 0.648 1.379 1.230
H 2.706 0.163 1.877
H 3.145 -2.084 0.857
H 1.489 -2.981 -0.763